Computed forces (kcal/mol/Å, ±0.2) and positions (Å), distorted molecules. Atoms in the order of the SMILES, hydrogens last

**CN(/C=C/N)CC(C)(C)C**

Energy above the relaxed shape: 23.5 kcal/mol

atom,Fx (kcal/mol/Å),Fy (kcal/mol/Å),Fz (kcal/mol/Å),x (Å),y (Å),z (Å)
C1,-1.0,-0.8,-3.2,-0.080,-1.498,-1.597
N2,-1.6,10.9,5.8,-0.239,-0.286,-0.828
C3,-1.2,71.4,47.8,-0.835,0.785,-1.503
C4,-1.9,11.7,5.5,-1.401,0.751,-2.718
N5,-0.6,-0.8,-2.0,-2.189,1.804,-3.245
C6,1.9,0.7,0.4,0.896,0.063,0.020
C7,-0.1,-0.5,0.0,0.646,-0.156,1.518
C8,0.7,0.3,0.5,0.313,-1.620,1.789
C9,-0.3,-0.5,-0.7,1.918,0.230,2.268
C10,0.1,0.0,-0.3,-0.512,0.723,1.977
H11,-0.3,0.0,0.3,0.559,-1.353,-2.481
H12,-0.2,0.4,0.5,0.364,-2.266,-0.971
H13,0.3,0.1,0.2,-1.054,-1.853,-1.935
H14,3.1,-89.8,-57.7,-0.896,1.973,-0.747
H15,1.4,-0.9,1.0,-1.379,-0.137,-3.332
H16,-0.1,-0.4,0.1,-1.926,2.036,-4.191
H17,0.7,-0.7,1.1,-2.130,2.639,-2.680
H18,-0.4,-1.1,0.0,1.158,1.113,-0.138
H19,-0.1,-0.1,0.1,1.770,-0.524,-0.286
H20,-0.2,0.0,0.1,1.135,-2.272,1.482
H21,-0.4,-0.1,0.0,-0.586,-1.917,1.251
H22,-0.1,0.0,-0.4,0.141,-1.779,2.855
H23,0.1,0.3,0.1,2.179,1.273,2.083
H24,0.0,0.0,0.2,1.782,0.100,3.342
H25,0.1,0.0,0.1,2.759,-0.391,1.956
H26,-0.1,-0.1,0.0,-0.284,1.780,1.821
H27,0.0,-0.2,0.6,-0.706,0.576,3.040
H28,0.0,0.2,-0.1,-1.420,0.482,1.425

**CC(C)[C@H](C=O)Cc1ccc(C(F)(F)F)cc1**

Energy above the relaxed shape: 198.8 kcal/mol

atom,Fx (kcal/mol/Å),Fy (kcal/mol/Å),Fz (kcal/mol/Å),x (Å),y (Å),z (Å)
C1,95.4,-104.2,13.2,1.973,-2.383,-1.526
C2,8.4,104.3,-22.0,0.563,-2.815,-1.176
C3,86.9,23.3,-32.6,-0.238,-2.854,-2.453
C4,43.5,-143.9,126.5,0.013,-1.540,-0.346
C5,-8.6,-22.9,21.0,-1.218,-2.064,0.317
O6,-23.9,20.0,-12.4,-2.338,-1.678,0.150
C7,-52.0,177.7,-84.0,-0.105,-0.310,-0.938
C8,59.3,-36.1,30.8,-0.246,1.033,-0.023
C9,-286.7,43.2,75.6,1.096,1.636,0.493
C10,45.5,-45.8,-99.3,0.810,2.585,1.540
C11,453.5,262.1,245.6,-0.512,3.012,1.773
C12,-184.4,-57.9,-96.0,-0.459,4.067,2.943
F13,116.3,93.2,6.1,0.486,4.801,2.779
F14,41.6,-26.5,18.0,-1.671,4.891,2.743
F15,4.3,-10.5,39.6,-0.554,3.561,4.118
C16,-491.7,16.1,47.3,-1.364,2.391,1.358
C17,35.1,-284.0,-268.7,-1.468,1.480,0.582
H18,-10.1,27.3,-18.3,2.113,-1.531,-2.121
H19,-46.0,49.5,32.0,2.620,-3.274,-2.151
H20,-30.3,-0.4,-19.9,2.692,-2.273,-0.638
H21,0.9,-19.2,9.0,0.492,-3.672,-0.556
H22,-9.8,-19.7,-12.6,0.186,-3.655,-3.022
H23,-13.1,-23.6,28.9,-0.008,-1.947,-3.119
H24,-77.9,-10.0,3.0,-1.219,-2.932,-2.236
H25,-28.6,16.8,-44.4,0.757,-1.596,0.605
H26,17.5,9.4,-11.5,-1.141,-2.936,1.030
H27,33.7,-15.1,34.4,-1.012,-0.206,-1.688
H28,5.9,-10.2,-0.9,0.728,-0.014,-1.576
H29,146.5,-49.9,-58.2,1.855,1.276,0.062
H30,21.1,31.9,35.6,1.726,3.019,1.776
H31,35.3,-9.2,-4.2,-2.425,2.759,1.693
H32,12.5,14.4,18.6,-2.370,0.974,0.176